## Electron affinities of radicals, calculated (gas phase, 298.15 K, ±0.5 kcal/mol)

{"radical": "NC[N]Nc1ccsc1", "anion": "NC[N-]Nc1ccsc1", "electron_affinity_kcal_per_mol": 16.9}
{"radical": "CCCNC(=O)[C](N)N(C)C", "anion": "CCCNC(=O)[C-](N)N(C)C", "electron_affinity_kcal_per_mol": 21.5}
{"radical": "NCN[N]c1ccsc1", "anion": "NCN[N-]c1ccsc1", "electron_affinity_kcal_per_mol": 29.6}
{"radical": "[NH]CNNc1ccsc1", "anion": "[NH-]CNNc1ccsc1", "electron_affinity_kcal_per_mol": 35.9}
{"radical": "CCCNC(=O)C([NH])N(C)C", "anion": "CCCNC(=O)C([NH-])N(C)C", "electron_affinity_kcal_per_mol": 37.3}
{"radical": "[CH2]S(=O)(=O)c1csc(S)n1", "anion": "[CH2-]S(=O)(=O)c1csc(S)n1", "electron_affinity_kcal_per_mol": 55.5}
{"radical": "N#C[C](CC(F)(F)F)C(F)F", "anion": "N#C[C-](CC(F)(F)F)C(F)F", "electron_affinity_kcal_per_mol": 65.2}
{"radical": "[CH2]S(=O)(=O)CC(=O)Nc1cccc(C(=O)OC)c1", "anion": "[CH2-]S(=O)(=O)CC(=O)Nc1cccc(C(=O)OC)c1", "electron_affinity_kcal_per_mol": 67.7}
{"radical": "CCC[N]C(=O)C(N)N(C)C", "anion": "CCC[N-]C(=O)C(N)N(C)C", "electron_affinity_kcal_per_mol": 68.3}
{"radical": "C=Cc1cn(C[O])cn1", "anion": "C=Cc1cn(C[O-])cn1", "electron_affinity_kcal_per_mol": 69.2}
{"radical": "CS(=O)(=O)c1csc([S])n1", "anion": "CS(=O)(=O)c1csc([S-])n1", "electron_affinity_kcal_per_mol": 77.4}
{"radical": "COC(=O)c1cccc(NC(=O)[CH]S(C)(=O)=O)c1", "anion": "COC(=O)c1cccc(NC(=O)[CH-]S(C)(=O)=O)c1", "electron_affinity_kcal_per_mol": 78.5}
{"radical": "COC(=O)c1cccc([N]C(=O)CS(C)(=O)=O)c1", "anion": "COC(=O)c1cccc([N-]C(=O)CS(C)(=O)=O)c1", "electron_affinity_kcal_per_mol": 81.5}